## Conformers (computed, isolated molecules, atoms numbered as in the SMILES, hydrogens last, ±0.1 kcal/mol)

### CP(C)c1ccc2c(c1)CCCC2

conformer	shape	relative energy (kcal/mol)
1	C1-P2-C4-C5 -51°	0.00
2	C1-P2-C4-C5 -129°	0.12
3	C1-P2-C4-C5 48°	2.40
4	C1-P2-C4-C5 36°	3.01

### C=C(C)c1cccc(/C=C/c2ccc(C)cc2)c1

conformer	shape	relative energy (kcal/mol)
1	C1-C2-C4-C5 148°; C7-C8-C9-C10 -4°; C9-C10-C11-C12 174°	0.00
2	C1-C2-C4-C5 -26°; C7-C8-C9-C10 175°; C9-C10-C11-C12 174°	0.01
3	C1-C2-C4-C5 -27°; C7-C8-C9-C10 -167°; C9-C10-C11-C12 -171°	0.02
4	C1-C2-C4-C5 -145°; C7-C8-C9-C10 -176°; C9-C10-C11-C12 0°	0.04
5	C1-C2-C4-C5 -28°; C7-C8-C9-C10 2°; C9-C10-C11-C12 175°	0.04

### C=C(C)c1cccc(/C=C\c2ccc(C)cc2)c1

conformer	shape	relative energy (kcal/mol)
1	C1-C2-C4-C5 -28°; C7-C8-C9-C10 -145°; C9-C10-C11-C12 45°	0.00
2	C1-C2-C4-C5 -29°; C7-C8-C9-C10 -145°; C9-C10-C11-C12 45°	0.00
3	C1-C2-C4-C5 17°; C7-C8-C9-C10 -148°; C9-C10-C11-C12 -140°	0.27
4	C1-C2-C4-C5 -154°; C7-C8-C9-C10 -144°; C9-C10-C11-C12 -138°	0.73
5	C1-C2-C4-C5 -152°; C7-C8-C9-C10 -40°; C9-C10-C11-C12 -39°	0.98

### O[C@H]1COC[C@H](C#C[C@@H]2C[C@H]3CCCC[C@H]3CCN2)[C@@H](F)C1

conformer	shape	relative energy (kcal/mol)
1	H23-O1-C2-C3 -60°; C10 on C11 equatorial; C17 on C16 axial	0.00
2	H23-O1-C2-C3 -176°; C10 on C11 equatorial; C17 on C16 axial	0.92
3	H23-O1-C2-C3 -28°; C10 on C11 equatorial; C17 on C16 axial; hydrogen bond O1-H···O4 2.04 Å	0.95
4	H23-O1-C2-C3 168°; C10 on C11 equatorial; C17 on C16 axial	1.24
5	H23-O1-C2-C3 -65°; C10 on C11 equatorial; C17 on C16 axial	1.48